# Calculated enthalpies of isomers (gas phase, 298.15 K)

## C8H13FO3 (±0.2 kcal/mol)

isomer,enthalpy above the lowest of these (kcal/mol)
COC(=O)[C@H]1CCC[C@@H](F)[C@H]1O,1.9
COC(=O)[C@H]1CCC[C@H](F)[C@@H]1O,1.4
COC(=O)[C@H]1CCC[C@@H](F)[C@@H]1O,1.2
COC(=O)[C@H]1CCC[C@H](F)[C@H]1O,0.0

## C6H8N2O (±0.4 kcal/mol)

isomer,enthalpy above the lowest of these (kcal/mol)
COC[C@H](C#N)CC#N,1.1
CO[C@H](C#N)CCC#N,0.0

## C5H8FN (±0.17 kcal/mol)

isomer,enthalpy above the lowest of these (kcal/mol)
N/C=C\C=C/CF,2.2
N/C=C/C=C\CF,1.5
N/C=C\C=C\CF,0.7
N/C=C/C=C/CF,0.0

## C11H16N4O4S2 (±0.3 kcal/mol)

isomer,enthalpy above the lowest of these (kcal/mol)
CS[C@H](NC(=O)[C@@H]1C[C@H]2OCS[C@@H]2N1)Nc1nc(O)co1,18.3
CS[C@H](NC(=O)[C@H]1C[C@@H]2OCS[C@@H]2N1)Nc1nc(O)co1,3.6
CS[C@H](NC(=O)[C@@H]1C[C@H]2OCS[C@H]2N1)Nc1nc(O)co1,3.4
CS[C@H](NC(=O)[C@H]1C[C@H]2OCS[C@H]2N1)Nc1nc(O)co1,0.0

## C4H7N (±0.15 kcal/mol)

isomer,enthalpy above the lowest of these (kcal/mol)
C=C/C=N\C,3.9
C=C/C=N/C,0.0

## C8H13F2N (±0.2 kcal/mol)

isomer,enthalpy above the lowest of these (kcal/mol)
FC(F)[C@H]1C[C@@H]2NCCC[C@H]21,8.4
FC(F)[C@H]1C[C@H]2NCCC[C@@H]21,6.8
FC(F)[C@H]1C[C@H]2NCCC[C@H]21,1.2
FC(F)[C@H]1C[C@@H]2NCCC[C@@H]21,0.0